Computed reaction enthalpies from bond strengths (gas phase, 298.15 K, bond dissociation enthalpies in kcal/mol, from a machine-learned potential, ±0.5 kcal/mol)

ClC1C2C=CC12 + BrBr → Br + ClC1(Br)C2C=CC21
Broken: H-C in ClC1C2C=CC12 103.3, Br-Br in BrBr 46.0
Formed: H-Br in Br 87.2, C-Br in ClC1(Br)C2C=CC21 69.3
ΔH = 149.3 - 156.5 = -7.2 kcal/mol